Computed effects of one substituent (isolated molecules, 298.15 K, from a machine-learned potential, ±0.03 eV)

Addition of bromine to the C=C bond with BrBr

substituent	molecule	product	reaction enthalpy (eV)
methylthio	CSC1C=C(F)C1	CSC1CC(F)(Br)C1Br	-1.379
H	FC1=CCC1	FC1(Br)CCC1Br	-1.375
acetyl	CC(=O)C1C=C(F)C1	CC(=O)C1CC(F)(Br)C1Br	-1.407
formyl	O=CC1C=C(F)C1	O=CC1CC(F)(Br)C1Br	-1.313
trimethylsilyl	C[Si](C)(C)C1C=C(F)C1	C[Si](C)(C)C1CC(F)(Br)C1Br	-1.425
methoxy	COC1C=C(F)C1	COC1CC(F)(Br)C1Br	-1.385

Bond dissociation enthalpy

substituent	molecule	product	bond dissociation enthalpy (eV)
methoxy	COc1nc(Cc2ccccc2)c[nH]1	COC1=NC(Cc2ccccc2)=C[N]1 + [H]	3.729
carbamoyl	NC(=O)c1nc(Cc2ccccc2)c[nH]1	NC(=O)C1=NC(Cc2ccccc2)=C[N]1 + [H]	4.360
acetamido	CC(=O)Nc1nc(Cc2ccccc2)c[nH]1	CC(=O)NC1=NC(Cc2ccccc2)=C[N]1 + [H]	3.844
acetyl	CC(=O)c1nc(Cc2ccccc2)c[nH]1	CC(=O)C1=NC(Cc2ccccc2)=C[N]1 + [H]	4.343
vinyl	C=Cc1nc(Cc2ccccc2)c[nH]1	C=CC1=NC(Cc2ccccc2)=C[N]1 + [H]	3.793
methoxycarbonyl	COC(=O)c1nc(Cc2ccccc2)c[nH]1	COC(=O)C1=NC(Cc2ccccc2)=C[N]1 + [H]	4.314
chloro	Clc1nc(Cc2ccccc2)c[nH]1	ClC1=NC(Cc2ccccc2)=C[N]1 + [H]	3.882
methyl	Cc1nc(Cc2ccccc2)c[nH]1	CC1=NC(Cc2ccccc2)=C[N]1 + [H]	3.959
carboxy	O=C(O)c1nc(Cc2ccccc2)c[nH]1	O=C(O)C1=NC(Cc2ccccc2)=C[N]1 + [H]	4.363
mercapto	Sc1nc(Cc2ccccc2)c[nH]1	SC1=NC(Cc2ccccc2)=C[N]1 + [H]	3.681
isopropyl	CC(C)c1nc(Cc2ccccc2)c[nH]1	CC(C)C1=NC(Cc2ccccc2)=C[N]1 + [H]	3.940
acetoxy	CC(=O)Oc1nc(Cc2ccccc2)c[nH]1	CC(=O)OC1=NC(Cc2ccccc2)=C[N]1 + [H]	3.978
bromo	Brc1nc(Cc2ccccc2)c[nH]1	BrC1=NC(Cc2ccccc2)=C[N]1 + [H]	3.948
nitro	O=[N+]([O-])c1nc(Cc2ccccc2)c[nH]1	O=[N+]([O-])C1=NC(Cc2ccccc2)=C[N]1 + [H]	4.261
hydroxy	Oc1nc(Cc2ccccc2)c[nH]1	OC1=NC(Cc2ccccc2)=C[N]1 + [H]	3.733
ethynyl	C#Cc1nc(Cc2ccccc2)c[nH]1	C#CC1=NC(Cc2ccccc2)=C[N]1 + [H]	3.938
cyano	N#Cc1nc(Cc2ccccc2)c[nH]1	N#CC1=NC(Cc2ccccc2)=C[N]1 + [H]	4.044
aminomethyl	NCc1nc(Cc2ccccc2)c[nH]1	NCC1=NC(Cc2ccccc2)=C[N]1 + [H]	4.054
ethyl	CCc1nc(Cc2ccccc2)c[nH]1	CCC1=NC(Cc2ccccc2)=C[N]1 + [H]	3.960
amino	Nc1nc(Cc2ccccc2)c[nH]1	NC1=NC(Cc2ccccc2)=C[N]1 + [H]	3.446
hydroxymethyl	OCc1nc(Cc2ccccc2)c[nH]1	OCC1=NC(Cc2ccccc2)=C[N]1 + [H]	3.968
methylsulfonyl	CS(=O)(=O)c1nc(Cc2ccccc2)c[nH]1	CS(=O)(=O)C1=NC(Cc2ccccc2)=C[N]1 + [H]	4.279
H	c1ccc(Cc2c[nH]cn2)cc1	C1=NC(Cc2ccccc2)=C[N]1 + [H]	4.046
fluoro	Fc1nc(Cc2ccccc2)c[nH]1	FC1=NC(Cc2ccccc2)=C[N]1 + [H]	3.825
cyclopropyl	c1ccc(Cc2c[nH]c(C3CC3)n2)cc1	C1=C(Cc2ccccc2)N=C(C2CC2)[N]1 + [H]	3.854
dimethylamino	CN(C)c1nc(Cc2ccccc2)c[nH]1	CN(C)C1=NC(Cc2ccccc2)=C[N]1 + [H]	3.293
trifluoromethyl	FC(F)(F)c1nc(Cc2ccccc2)c[nH]1	FC(F)(F)C1=NC(Cc2ccccc2)=C[N]1 + [H]	4.135
formyl	O=Cc1nc(Cc2ccccc2)c[nH]1	O=CC1=NC(Cc2ccccc2)=C[N]1 + [H]	4.308
methylthio	CSc1nc(Cc2ccccc2)c[nH]1	CSC1=NC(Cc2ccccc2)=C[N]1 + [H]	3.704
tert-butyl	CC(C)(C)c1nc(Cc2ccccc2)c[nH]1	CC(C)(C)C1=NC(Cc2ccccc2)=C[N]1 + [H]	3.970
phenyl	c1ccc(Cc2c[nH]c(-c3ccccc3)n2)cc1	C1=C(Cc2ccccc2)N=C(c2ccccc2)[N]1 + [H]	3.779

substituent	molecule	product	bond dissociation enthalpy (eV)
acetoxy	CC(=O)OCNS(=O)(=O)c1ccccc1	CC(=O)OC[N]S(=O)(=O)c1ccccc1 + [H]	4.660
ethynyl	C#CCNS(=O)(=O)c1ccccc1	C#CC[N]S(=O)(=O)c1ccccc1 + [H]	4.445
dimethylamino	CN(C)CNS(=O)(=O)c1ccccc1	CN(C)C[N]S(=O)(=O)c1ccccc1 + [H]	4.382
methyl	CCNS(=O)(=O)c1ccccc1	CC[N]S(=O)(=O)c1ccccc1 + [H]	4.371
carbamoyl	NC(=O)CNS(=O)(=O)c1ccccc1	NC(=O)C[N]S(=O)(=O)c1ccccc1 + [H]	4.394
isopropyl	CC(C)CNS(=O)(=O)c1ccccc1	CC(C)C[N]S(=O)(=O)c1ccccc1 + [H]	4.351
trifluoromethyl	O=S(=O)(NCC(F)(F)F)c1ccccc1	O=S(=O)([N]CC(F)(F)F)c1ccccc1 + [H]	4.416
mercapto	O=S(=O)(NCS)c1ccccc1	O=S(=O)([N]CS)c1ccccc1 + [H]	4.450
cyclopropyl	O=S(=O)(NCC1CC1)c1ccccc1	O=S(=O)([N]CC1CC1)c1ccccc1 + [H]	4.407
hydroxymethyl	O=S(=O)(NCCO)c1ccccc1	O=S(=O)([N]CCO)c1ccccc1 + [H]	4.383
formyl	O=CCNS(=O)(=O)c1ccccc1	O=CC[N]S(=O)(=O)c1ccccc1 + [H]	4.488
bromo	O=S(=O)(NCBr)c1ccccc1	O=S(=O)([N]CBr)c1ccccc1 + [H]	4.559
tert-butyl	CC(C)(C)CNS(=O)(=O)c1ccccc1	CC(C)(C)C[N]S(=O)(=O)c1ccccc1 + [H]	4.346
carboxy	O=C(O)CNS(=O)(=O)c1ccccc1	O=C(O)C[N]S(=O)(=O)c1ccccc1 + [H]	4.548
methoxycarbonyl	COC(=O)CNS(=O)(=O)c1ccccc1	COC(=O)C[N]S(=O)(=O)c1ccccc1 + [H]	4.596
nitro	O=[N+]([O-])CNS(=O)(=O)c1ccccc1	O=[N+]([O-])C[N]S(=O)(=O)c1ccccc1 + [H]	4.641
methoxy	COCNS(=O)(=O)c1ccccc1	COC[N]S(=O)(=O)c1ccccc1 + [H]	4.478
acetyl	CC(=O)CNS(=O)(=O)c1ccccc1	CC(=O)C[N]S(=O)(=O)c1ccccc1 + [H]	4.557
methylsulfonyl	CS(=O)(=O)CNS(=O)(=O)c1ccccc1	CS(=O)(=O)C[N]S(=O)(=O)c1ccccc1 + [H]	4.535
methylthio	CSCNS(=O)(=O)c1ccccc1	CSC[N]S(=O)(=O)c1ccccc1 + [H]	4.448
cyano	N#CCNS(=O)(=O)c1ccccc1	N#CC[N]S(=O)(=O)c1ccccc1 + [H]	4.464
hydroxy	O=S(=O)(NCO)c1ccccc1	O=S(=O)([N]CO)c1ccccc1 + [H]	4.561
benzyl	O=S(=O)(NCCc1ccccc1)c1ccccc1	O=S(=O)([N]CCc1ccccc1)c1ccccc1 + [H]	4.433
phenyl	O=S(=O)(NCc1ccccc1)c1ccccc1	O=S(=O)([N]Cc1ccccc1)c1ccccc1 + [H]	4.452
fluoro	O=S(=O)(NCF)c1ccccc1	O=S(=O)([N]CF)c1ccccc1 + [H]	4.556
chloro	O=S(=O)(NCCl)c1ccccc1	O=S(=O)([N]CCl)c1ccccc1 + [H]	4.551
aminomethyl	NCCNS(=O)(=O)c1ccccc1	NCC[N]S(=O)(=O)c1ccccc1 + [H]	4.437
H	CNS(=O)(=O)c1ccccc1	C[N]S(=O)(=O)c1ccccc1 + [H]	4.372
ethyl	CCCNS(=O)(=O)c1ccccc1	CCC[N]S(=O)(=O)c1ccccc1 + [H]	4.390
vinyl	C=CCNS(=O)(=O)c1ccccc1	C=CC[N]S(=O)(=O)c1ccccc1 + [H]	4.409
acetamido	CC(=O)NCNS(=O)(=O)c1ccccc1	CC(=O)NC[N]S(=O)(=O)c1ccccc1 + [H]	4.551
amino	NCNS(=O)(=O)c1ccccc1	NC[N]S(=O)(=O)c1ccccc1 + [H]	4.397